**Bond dissociation enthalpies, computed (gas phase, 298.15 K, ±2 kJ/mol)**

C#CN(C(=O)c1c[nH]c(O)c1)c1n[nH]nc1Br

bond	radicals formed	bond dissociation enthalpy (kJ/mol)
C-N	[C]#C + O=C([N]c1n[nH]nc1Br)c1c[nH]c(O)c1	452.7
C-N	C#C[N]c1n[nH]nc1Br + O=[C]c1c[nH]c(O)c1	280.4
C-C	C#CN([C]=O)c1n[nH]nc1Br + Oc1c[c]c[nH]1	471.0
C-O	C#CN(C(=O)c1c[c][nH]c1)c1n[nH]nc1Br + hydroxyl radical ([OH])	487.5
C-N	C#C[N]C(=O)c1c[nH]c(O)c1 + Brc1[c]n[nH]n1	388.9
C-Br	C#CN(C(=O)c1c[nH]c(O)c1)c1[c]n[nH]n1 + bromine atom ([Br])	355.6
C-H	[C]#CN(C(=O)c1c[nH]c(O)c1)c1n[nH]nc1Br + hydrogen atom ([H])	504.8
C-H	C#CN(C(=O)c1[c][nH]c(O)c1)c1n[nH]nc1Br + hydrogen atom ([H])	495.8
N-H	C#CN(C(=O)C1=C[N]C(O)=C1)c1n[nH]nc1Br + hydrogen atom ([H])	345.6
O-H	C#CN(C(=O)c1c[nH]c([O])c1)c1n[nH]nc1Br + hydrogen atom ([H])	298.8
C-H	C#CN(C(=O)c1[c]c(O)[nH]c1)c1n[nH]nc1Br + hydrogen atom ([H])	500.4
N-H	C#CN(C(=O)c1c[nH]c(O)c1)C1=N[N]N=C1Br + hydrogen atom ([H])	419.9

CC(C)(C)c1cc(N)n[nH]1

bond	radicals formed	bond dissociation enthalpy (kJ/mol)
C-C	methyl radical ([CH3]) + C[C](C)c1cc(N)n[nH]1	316.4
C-C	tert-butyl radical (C[C](C)C) + Nc1c[c][nH]n1	447.5
C-N	CC(C)(C)c1c[c]n[nH]1 + amino radical ([NH2])	454.7
C-H	[CH2]C(C)(C)c1cc(N)n[nH]1 + hydrogen atom ([H])	426.8
C-H	CC(C)(C)c1[c]c(N)n[nH]1 + hydrogen atom ([H])	502.8
N-H	CC(C)(C)c1cc([NH])n[nH]1 + hydrogen atom ([H])	375.3
N-H	CC(C)(C)C1=CC(N)=N[N]1 + hydrogen atom ([H])	380.1